**Reaction thermochemistry, computed (gas phase, 298.15 K, machine-learned potential, ±3 kJ/mol)**

reaction,ΔH (kJ/mol)
CC(=O)CC(C)=NO + ClCl ⇌ CC(CC(=O)CCl)=NO + Cl,-105.4
CC(=O)CC(C)=NO + O ⇌ CC(CC(C)(O)O)=NO,-29.6
c1ccc(-c2cnc(C3CC3)nc2)cc1 + [H][H] ⇌ CCCc1ncc(-c2ccccc2)cn1,-142.1
c1ccc(-c2cnc(C3CC3)nc2)cc1 + O[N+](=O)[O-] ⇌ O=[N+]([O-])c1ccccc1-c1cnc(C2CC2)nc1 + O,-106.7
COC(=O)c1cc(Cl)[nH]n1 + O[N+](=O)[O-] ⇌ COC(=O)c1n[nH]c(Cl)c1[N+](=O)[O-] + O,-78.7
COC(=O)c1cc(Cl)[nH]n1 + ClCl ⇌ COC(=O)c1n[nH]c(Cl)c1Cl + Cl,-95.7